**Computed conformers (isolated molecules, atoms numbered as in the SMILES, hydrogens last, ±0.1 kcal/mol)**

CC(=O)N[C@@H]1N[C@@H]1C(C)(C)C:

conformer  shape                                                   relative energy (kcal/mol)
1          C1-C2-N4-C5 -180°; C2-N4-C5-N6 164°; N6-C7-C8-C9 -158°  0.00
2          C1-C2-N4-C5 -175°; C2-N4-C5-N6 160°; N6-C7-C8-C9 -159°  0.00
3          C1-C2-N4-C5 15°; C2-N4-C5-N6 161°; N6-C7-C8-C9 83°      2.03
4          C1-C2-N4-C5 1°; C2-N4-C5-N6 -68°; N6-C7-C8-C9 -149°     2.56

CC(=O)N[C@@H]1N[C@H]1C(C)(C)C:

conformer  shape                                                                                relative energy (kcal/mol)
1          C1-C2-N4-C5 -177°; C2-N4-C5-N6 159°; N6-C7-C8-C9 -76°                                0.00
2          C1-C2-N4-C5 3°; C2-N4-C5-N6 -87°; N6-C7-C8-C9 -76°                                   1.29
3          C1-C2-N4-C5 -177°; C2-N4-C5-N6 33°; N6-C7-C8-C9 45°; hydrogen bond N6-H···O3 2.21 Å  1.30
4          C1-C2-N4-C5 -8°; C2-N4-C5-N6 -73°; N6-C7-C8-C9 41°                                   2.43
5          C1-C2-N4-C5 4°; C2-N4-C5-N6 161°; N6-C7-C8-C9 -69°                                   2.52

C1C[C@@H]2CCC[C@@]23CCCNC[C@@H]3C1:

conformer  shape                                                                            relative energy (kcal/mol)
1          C4 on C3 equatorial; C6 on C7 axial; C8 on C7 equatorial; C12 on C13 equatorial  0.00
2          C4 on C3 equatorial; C6 on C7 axial; C8 on C7 equatorial; C12 on C13 equatorial  0.87
3          differs in other angles                                                          3.52
4          differs in other angles                                                          6.34

C1C[C@@H]2CCC[C@]23CCCNC[C@@H]3C1:

conformer  shape                                                                            relative energy (kcal/mol)
1          C4 on C3 equatorial; C6 on C7 equatorial; C8 on C7 axial; C12 on C13 equatorial  0.00
2          C4 on C3 equatorial; C6 on C7 equatorial; C8 on C7 axial; C12 on C13 equatorial  1.48
3          C4 on C3 equatorial; C6 on C7 equatorial; C8 on C7 axial; C12 on C13 equatorial  2.02
4          C4 on C3 equatorial; C6 on C7 equatorial; C8 on C7 axial; C12 on C13 equatorial  2.73

C1C[C@@H]2CCC[C@]23CCCNC[C@H]3C1:

conformer  shape                    relative energy (kcal/mol)
1          differs in other angles  0.00
2          differs in other angles  0.50
3          differs in other angles  2.63
4          differs in other angles  5.77

CCO[C@@H]1CCO[C@@H](S)C1:

conformer  shape                                                                                         relative energy (kcal/mol)
1          C1-C2-O3-C4 -179°; C2-O3-C4-C5 -159°; O7-C8-S9-H22 -66°; O3 on C4 axial; S9 on C8 equatorial  0.00
2          C1-C2-O3-C4 -180°; C2-O3-C4-C5 -81°; O7-C8-S9-H22 -66°; O3 on C4 axial; S9 on C8 equatorial   0.10
3          C1-C2-O3-C4 -177°; C2-O3-C4-C5 -75°; O7-C8-S9-H22 94°; O3 on C4 equatorial; S9 on C8 axial    0.43
4          C1-C2-O3-C4 85°; C2-O3-C4-C5 -155°; O7-C8-S9-H22 71°; O3 on C4 axial; S9 on C8 equatorial     1.11
5          C1-C2-O3-C4 -84°; C2-O3-C4-C5 -87°; O7-C8-S9-H22 -66°; O3 on C4 axial; S9 on C8 equatorial    1.19